**Calculated geometry (gas phase, Å, at the energy minimum)**

28
C9H16N2O
C -0.1098 0.8416 1.8092
H -1.2410 1.9392 0.2310
N -2.3374 0.3825 1.1369
H 1.0123 -0.9821 1.5221
H 2.0497 0.4188 1.7720
C -1.0929 0.9215 0.5933
H 0.1711 1.8319 2.1605
H 1.7587 0.7702 -2.8339
H -2.8937 -0.0568 0.4135
H 1.7090 -1.6130 -0.9168
O -0.7640 0.4637 -1.7970
H 1.9253 -0.9221 -3.2894
H -1.4920 -1.4904 1.7533
C 1.4537 -0.2459 -2.5742
H -1.2761 0.8281 3.4650
C -0.0592 -0.3553 -2.7236
C 1.1302 0.0810 1.2974
H -2.7174 -0.8151 2.8452
H -0.3684 -1.3995 -2.5826
C -0.3936 0.1081 -0.4849
H 1.3103 1.3621 -0.4164
H 2.9741 -0.3945 -1.0301
C 1.0870 0.3089 -0.2066
H -0.3772 -0.0347 -3.7132
C 1.9020 -0.5596 -1.1442
C -1.9024 -0.5622 2.1713
N -0.8370 0.1348 2.8725
H -0.6209 -0.9613 -0.3303
SMILES: C1CO[C@H]2[C@H](C1)C[C@@H]1NCN[C@H]21

32
C13H17NO
C 0.2225 -4.2520 -3.5844
H 0.8962 1.2693 -0.8284
H -0.8684 1.2320 -0.9152
O 1.1287 -0.3706 1.2549
H -1.9667 -3.0282 -2.6890
C -1.0987 -1.2989 -1.7545
C 0.1734 -3.0130 -2.8638
H -1.4498 2.7714 0.4863
H -2.3292 1.6274 1.5102
H 1.0413 2.9622 0.6359
C 1.2940 -1.1289 -1.8711
C -0.0428 0.3345 0.8643
H 0.6869 0.5510 3.5035
H -0.9244 -0.2974 1.0410
H -2.0538 -0.8985 -1.4401
C 1.3520 -2.3268 -2.5722
H 2.3003 -2.7308 -2.8949
C 0.0146 0.6589 -0.6335
C -0.2322 1.0622 3.2280
H 0.9472 3.3067 2.3579
H -1.0631 0.3677 3.3653
C -1.0574 -2.4939 -2.4552
N 0.2580 -5.2553 -4.1622
C -0.1728 1.5588 1.7828
C 1.0173 2.5029 1.6244
H 1.9549 1.9735 1.7844
C 0.0724 -0.5995 -1.4514
H -1.6306 3.0879 2.2058
H -0.3803 1.9043 3.9049
H 1.1732 -1.1837 0.7459
H 2.2079 -0.5944 -1.6485
C -1.4708 2.3009 1.4688
SMILES: CC(C)(C)[C@H](O)Cc1ccc(C#N)cc1

27
C9H16O2
O 1.4555 0.3078 -0.2359
C 0.1366 0.3669 0.3435
H -2.5825 -0.1974 0.3028
C 2.0485 -0.9594 2.4109
C 1.9906 -0.9915 -0.0689
C -0.9022 -0.2541 -1.8771
H 3.1242 -1.2109 2.4725
H -0.6725 -1.6564 0.4460
H 0.1625 1.1697 1.0855
C 1.3345 -1.5171 1.2034
H -3.0273 1.1233 -0.7768
H -2.2850 1.4764 0.7841
C -0.9019 0.7414 -0.7198
H -1.2010 -1.2542 -1.5617
H 0.0858 -0.3129 -2.3330
C -0.0798 -0.9756 1.0549
H -1.2798 2.4343 -2.0141
H 1.7382 -1.6334 -0.9190
C -2.2784 0.7849 -0.0602
H -1.6083 0.0705 -2.6420
H 1.3891 -2.6069 1.2583
H 0.4367 2.1278 -1.7095
H -0.5700 -0.8434 2.0159
O 1.5312 -0.2798 3.2616
C -0.5546 2.1280 -1.2591
H -0.5657 2.8688 -0.4581
H 3.0758 -0.9069 -0.0042
SMILES: CC(C)(C)[C@H]1C[C@H](C=O)CO1

27
C9H16O2
O 3.0164 -1.0499 -0.0703
H -0.1966 -0.2963 -3.0340
H 0.4848 -1.8800 -2.5978
H 1.0192 -0.4204 1.7892
C 0.9982 0.8514 -0.7317
C -0.4411 0.3512 -0.4793
C -0.0267 -0.7245 1.7660
H 1.6075 0.8227 0.1685
H -2.4335 -1.2174 0.5595
H -0.0780 -1.7218 1.3326
C 2.5306 -1.1238 -1.1704
H 2.0688 0.3515 -2.5978
H -1.4151 2.3620 1.0320
O -0.5112 -0.9389 -1.0915
H 2.7898 -1.9668 -1.8383
H -2.7115 -0.2689 2.0267
C 0.3008 -0.8667 -2.2418
C 1.5554 -0.1326 -1.7633
H -1.1429 1.0127 -1.0066
C -2.3453 -0.2260 1.0003
H 0.9935 1.8710 -1.1098
H 0.2119 2.0130 1.6313
H -1.1950 1.6220 2.6178
H -0.3834 -0.7786 2.7954
C -0.8943 0.2527 0.9766
C -0.8142 1.6463 1.5966
H -2.9880 0.4558 0.4400
SMILES: CC(C)(C)[C@H]1C[C@@H](C=O)CO1

23
C9H12O2
H -1.5589 -1.0456 2.9803
H 2.0231 -1.1151 -0.3733
H -0.8344 -1.8262 0.3725
H -1.3301 2.6473 3.1012
O 1.3269 -0.5333 -2.7243
C -0.7488 2.2660 2.2650
C 0.8869 -0.6354 -4.0824
H 0.7446 -1.6772 -4.3572
H 1.6730 -0.1855 -4.6779
C 0.0678 -1.3300 0.7233
C 0.4623 -1.0282 -1.8201
O -0.5871 -1.5382 -2.1178
C 0.9786 -0.8085 -0.4253
H -1.1294 2.7118 1.3454
C -1.5227 0.0317 3.0660
H 1.0231 1.5594 -0.1989
H 0.2845 2.5952 2.3807
C -0.8228 0.7696 2.1932
C -0.0928 0.1267 1.1164
H 0.5839 -1.9546 1.4515
H -0.0506 -0.1021 -4.2164
H -2.0722 0.4908 3.8755
C 0.6951 0.5814 0.1225
SMILES: C=C(C)C1=C[C@H](C(=O)OC)C1

15
C6H5N3O
H 0.5263 -0.7735 1.6653
C 0.0417 -0.2805 -1.0228
H -1.2081 -0.5868 1.4267
C -0.3106 0.8942 2.5889
C 0.2762 0.4787 -2.2720
H -1.2120 -1.5485 -1.8177
C -0.0103 0.6916 0.1597
N -0.3420 1.6599 3.4538
N 0.4269 1.0754 -3.2501
H 0.9284 1.2414 0.2026
C -0.2642 -0.0475 1.4727
N 2.0007 -2.0101 -0.6581
H -0.8124 1.3992 -0.0427
O -1.1946 -0.9485 -1.0657
C 1.1541 -1.2450 -0.8406
SMILES: N#CCCC(O)(C#N)C#N